Geometry and vibrations, calculated (isolated molecules, Å, at the energy minimum):

CC(=O)N[C@]1(CCO)CCCC[C@H]1OC(=O)c1nnn[nH]1, C12H19N5O4:

40
CC(=O)N[C@]1(CCO)CCCC[C@H]1OC(=O)c1nnn[nH]1 C12H19N5O4
N 4.3435 -1.3717 0.7228
H -2.0489 1.6072 1.3301
H -2.2118 -3.5935 1.7201
C 0.0804 0.1254 -0.9915
C 0.0372 1.9128 1.6752
H 0.9527 2.0935 1.1154
O -1.4043 -2.4969 -0.6166
O 1.2233 0.1007 -0.0980
H -0.8854 1.9415 -3.7313
N 3.0226 -0.2089 1.9570
H -2.2712 2.4042 -1.7545
O 2.4372 -1.3040 -1.4042
N 4.9394 -1.2499 1.9142
H 0.3705 2.1684 -1.5913
H -3.1306 1.3025 -2.8027
C -0.9832 1.1758 -2.9618
H -0.1994 2.8278 2.2231
H -0.4684 -3.7339 1.5598
H -1.1585 -2.5204 2.6613
N -1.2574 -0.7649 0.8578
C -1.1495 0.3361 -0.1003
C -1.1314 1.6301 0.7359
H 1.1493 0.5560 2.5315
C 0.2473 1.1878 -2.0571
C -1.3164 -2.0813 0.5310
N 4.1390 -0.5506 2.6494
C -2.2590 1.3872 -2.1530
H 4.7591 -1.8881 -0.0348
O 0.2377 0.8651 2.6172
C -1.2827 -3.0281 1.7077
H -3.2588 0.5655 -0.4102
H 1.1506 0.9763 -2.6300
C 3.1732 -0.7302 0.7590
C 2.2368 -0.6843 -0.3913
H 0.0033 -0.8581 -1.4533
C -2.3805 0.3634 -1.0255
H -2.5007 -0.6320 -1.4513
H -1.2206 2.4897 0.0715
H -0.9494 -0.5310 1.7913
H -1.0351 0.2110 -3.4727

Vibrational wavenumbers, cm⁻¹: 25, 40, 42, 68, 80, 92, 100, 108, 116, 154, 160, 194, 207, 223, 242, 266, 287, 297, 312, 343, 350, 388, 447, 457, 475, 492, 527, 533, 552, 609, 614, 639, 670, 683, 694, 742, 746, 802, 819, 854, 861, 873, 882, 919, 954, 971, 1000, 1007, 1010, 1025, 1039, 1047, 1061, 1075, 1083, 1084, 1100, 1102, 1114, 1138, 1169, 1175, 1196, 1237, 1248, 1273, 1281, 1291, 1308, 1315, 1340, 1355, 1361, 1375, 1383, 1388, 1393, 1405, 1408, 1413, 1431, 1449, 1476, 1476, 1481, 1495, 1496, 1501, 1505, 1516, 1522, 1570, 1584, 1730, 1795, 3031, 3034, 3038, 3040, 3042, 3053, 3057, 3083, 3089, 3092, 3098, 3107, 3110, 3115, 3142, 3146, 3545, 3648, 3706
Zero-point energy: 207.7 kcal/mol
Entropy at 298.15 K (vibrations below 60 cm^-1 counted as 60): 606.3 J/(mol K)
Rotational constants (GHz): 0.467, 0.226, 0.216

CC(=O)N[C@]1(CCO)CNC[C@H]2SC[C@@H](C(C)C)[C@@H]21, C14H26N2O2S:

45
CC(=O)N[C@]1(CCO)CNC[C@H]2SC[C@@H](C(C)C)[C@@H]21 C14H26N2O2S
C -0.5777 1.6099 2.5923
H -1.4205 -3.6806 -1.2702
C -1.7848 1.6134 -2.1066
N 2.3158 -0.0275 -2.2525
C -1.3734 -1.5585 -1.2703
H -1.6977 0.1620 1.4748
H 1.2279 -1.6871 3.1282
C -1.3570 -0.6261 3.4014
C 0.2120 0.3838 -1.0263
H -0.6271 -0.6067 4.2120
H 0.2237 1.6643 3.3307
N -0.2704 -0.8566 -1.6293
H -1.2039 1.7822 -3.0173
H -1.5424 1.2169 -0.0485
H -0.8568 -3.0140 -2.8138
C -1.5535 -2.8749 -1.9903
O -2.1789 -1.1734 -0.4368
H -2.2858 -0.2039 3.7841
H -2.2150 3.4826 -1.7765
H 3.5344 0.7248 -0.6653
H 0.7712 1.1542 -2.9711
H 3.9290 -0.9029 -1.2533
H 1.6335 1.8830 -1.6025
H -0.0714 -1.5194 1.1707
C 0.9831 0.1193 0.2988
H -1.5464 -1.6667 3.1359
C -0.8934 1.4389 -0.8852
H -2.3902 0.7229 -2.2530
S 2.9836 -1.0830 1.5927
C -0.8769 0.1695 2.1890
H -1.4632 2.0589 3.0429
H 0.3927 -1.2941 -2.2502
H -2.5735 -2.9276 -2.3618
C 0.3026 -0.5481 1.5099
H 2.8995 0.2738 -3.0198
O -2.7106 2.6735 -1.9142
C 2.1772 -0.7944 0.0014
H 1.5827 0.0407 3.1781
C 1.4374 -0.8126 2.5183
H -0.3959 2.3920 -0.6725
C 1.2548 0.9391 -2.0200
H 1.8016 -1.7477 -0.3756
H 1.3865 1.0882 0.6207
H -0.2926 2.2283 1.7426
C 3.1098 -0.2166 -1.0415

Vibrational wavenumbers, cm⁻¹: 37, 49, 64, 75, 78, 89, 102, 110, 126, 136, 168, 190, 218, 231, 260, 264, 266, 270, 283, 304, 344, 345, 357, 372, 388, 424, 453, 460, 500, 525, 549, 565, 601, 625, 670, 692, 770, 777, 791, 828, 854, 874, 897, 926, 936, 945, 957, 968, 979, 991, 999, 1010, 1032, 1048, 1060, 1068, 1088, 1098, 1108, 1114, 1128, 1148, 1168, 1182, 1187, 1193, 1210, 1226, 1232, 1253, 1262, 1283, 1300, 1307, 1325, 1330, 1332, 1339, 1358, 1372, 1376, 1389, 1396, 1401, 1405, 1412, 1421, 1426, 1438, 1476, 1479, 1480, 1494, 1495, 1496, 1497, 1509, 1511, 1514, 1516, 1518, 1545, 1737, 2963, 2968, 2999, 3012, 3024, 3028, 3029, 3036, 3050, 3055, 3073, 3090, 3091, 3100, 3105, 3109, 3115, 3119, 3129, 3130, 3136, 3151, 3190, 3548, 3585, 3840
Zero-point energy: 250.2 kcal/mol
Entropy at 298.15 K (vibrations below 60 cm^-1 counted as 60): 617.8 J/(mol K)
Rotational constants (GHz): 0.393, 0.302, 0.248

CC(=O)N[C@]1(CCO)c2nc[nH]c2CC[C@H]1CN, C12H20N4O2:

38
CC(=O)N[C@]1(CCO)c2nc[nH]c2CC[C@H]1CN C12H20N4O2
H 3.5387 1.1661 -0.4151
C 1.0201 0.4170 0.0436
H 0.6790 1.2884 -2.5782
H -1.8527 -4.3030 0.9263
H 0.0830 -1.1783 -2.1661
N -1.4797 -2.4169 0.0155
C -0.5623 -0.3477 -1.8711
H -3.4186 1.7956 1.3633
H 1.0447 1.4674 -0.2460
H 2.2826 -1.5206 1.8228
C -2.8130 2.5698 0.8982
C -1.5840 2.0359 0.2033
O -0.7804 2.8056 -0.3216
C -0.3727 -0.1432 -0.3566
H -2.2125 0.1744 0.6131
H 4.1940 -0.2819 -0.7222
H 2.1020 -1.3792 -0.4974
N -1.4567 0.6967 0.2047
N 3.4496 0.1771 -0.2144
C -0.5305 -1.4683 0.3390
C -0.2842 0.8236 -2.8073
H -1.1393 2.3957 -2.0973
H -1.5850 -0.6889 -2.0332
O -1.3013 1.8024 -2.8410
H 2.0276 -0.1756 -1.7692
H -3.4126 3.1036 0.1640
C 1.3043 -1.0999 2.0695
C -1.2925 -3.3854 0.8786
N -0.2772 -3.1058 1.7449
H 1.2059 -1.1279 3.1561
H 0.3781 0.8451 2.0503
H 2.1250 0.8759 1.8367
C 1.2170 0.3438 1.5650
H -2.4955 3.2854 1.6529
C 0.2131 -1.8660 1.4123
H -0.2151 0.4214 -3.8187
C 2.1515 -0.3061 -0.6923
H 0.0497 -3.6963 2.4875

Vibrational wavenumbers, cm⁻¹: 49, 54, 66, 76, 89, 94, 118, 157, 183, 204, 220, 238, 256, 270, 277, 310, 326, 353, 360, 396, 441, 481, 506, 525, 527, 548, 592, 614, 629, 662, 676, 696, 711, 745, 820, 824, 832, 883, 894, 936, 947, 960, 969, 992, 1006, 1029, 1046, 1062, 1063, 1097, 1100, 1110, 1119, 1128, 1148, 1186, 1195, 1212, 1233, 1250, 1265, 1292, 1301, 1316, 1326, 1349, 1362, 1372, 1390, 1394, 1406, 1409, 1418, 1432, 1450, 1474, 1474, 1480, 1481, 1495, 1500, 1506, 1526, 1536, 1560, 1647, 1658, 1706, 3020, 3030, 3031, 3046, 3054, 3057, 3067, 3074, 3078, 3091, 3100, 3125, 3144, 3146, 3262, 3492, 3579, 3627, 3669, 3718
Zero-point energy: 206.5 kcal/mol
Entropy at 298.15 K (vibrations below 60 cm^-1 counted as 60): 560.7 J/(mol K)
Rotational constants (GHz): 0.538, 0.362, 0.316

CC(=O)N[C@]1(CCO)c2nc[nH]c2CC[C@@H]1CN, C12H20N4O2:

38
CC(=O)N[C@]1(CCO)c2nc[nH]c2CC[C@@H]1CN C12H20N4O2
H -1.0642 0.9201 -1.5301
C -2.3330 -2.3199 -0.9140
O 1.3894 2.6336 -0.5672
O 0.8200 -1.8172 -2.9119
H -2.4965 -3.4015 0.8913
H 2.5209 -0.7515 -2.9295
H -1.3492 0.6756 1.8220
N -1.5528 -1.3497 -1.3324
C 0.9191 -1.0086 1.9960
H -0.7645 1.9199 3.7371
H -1.3728 2.9747 -2.3056
H -0.0974 -2.8626 2.4705
N -0.2624 1.1332 -0.9597
C 0.3444 -0.0134 -0.2772
H 0.8099 1.8842 3.3751
C 1.5148 -0.6467 -2.5257
C 0.3455 2.3322 -1.1267
H 2.3686 0.3442 -0.8504
H 1.6211 0.8596 1.2100
C 0.6884 0.2932 1.2104
C -0.9969 -1.8904 0.7879
H -1.0189 -1.4175 2.8651
H 1.6933 -1.5968 1.5030
H -0.4505 2.1056 1.3369
C -0.3738 1.1635 1.8811
H -3.1089 -2.7947 -1.4885
H 2.0064 -1.3640 -0.5791
N -2.0401 -2.6813 0.3620
N -0.0502 1.3539 3.2988
C -0.3622 3.2901 -2.0560
H 0.2205 3.3694 -2.9723
H -0.3881 4.2717 -1.5912
C 1.6307 -0.4417 -1.0224
H -0.1043 -1.7087 -2.6569
C -0.7104 -1.0827 -0.2704
H 1.2800 -0.7566 2.9899
C -0.3483 -1.8588 2.1234
H 1.0727 0.2395 -2.9932

Vibrational wavenumbers, cm⁻¹: 30, 42, 63, 77, 85, 95, 97, 145, 174, 195, 208, 242, 248, 273, 292, 299, 328, 351, 359, 392, 450, 464, 504, 530, 538, 552, 587, 590, 626, 655, 665, 700, 738, 744, 811, 823, 841, 877, 909, 922, 955, 960, 968, 993, 1004, 1036, 1046, 1059, 1075, 1087, 1103, 1108, 1123, 1129, 1144, 1182, 1194, 1215, 1237, 1249, 1266, 1274, 1292, 1305, 1329, 1351, 1367, 1372, 1382, 1388, 1405, 1407, 1409, 1433, 1453, 1470, 1478, 1483, 1485, 1496, 1502, 1510, 1519, 1530, 1550, 1658, 1662, 1734, 3010, 3031, 3037, 3048, 3056, 3059, 3066, 3076, 3082, 3091, 3108, 3126, 3136, 3154, 3266, 3490, 3575, 3608, 3670, 3723
Zero-point energy: 206.3 kcal/mol
Entropy at 298.15 K (vibrations below 60 cm^-1 counted as 60): 564.7 J/(mol K)
Rotational constants (GHz): 0.491, 0.432, 0.303

CC(=O)NC1(CCc2ccccc2)CCCCC1, C16H23NO:

41
CC(=O)NC1(CCc2ccccc2)CCCCC1 C16H23NO
C -2.1519 0.1995 -1.9207
C 2.0047 0.8375 1.4772
C -2.1160 0.8219 -0.6740
H 0.2001 -1.0198 -0.5448
C -3.7723 -0.7624 0.1114
H 1.5423 0.6603 2.4457
H -2.9236 0.7916 1.3164
H 4.2466 1.1516 -0.1185
C -3.7933 -1.3811 -1.1360
O -0.3637 -0.7319 2.5164
C -2.9808 -0.8958 -2.1532
C -2.9425 0.3280 0.3383
C -0.8685 -2.5716 1.0728
H 0.3626 2.7482 0.8139
H 3.2321 0.2794 -2.1922
C 2.7834 0.0356 -1.2279
H 2.4434 -1.0013 -1.2955
H 4.6357 -0.5524 -0.2899
C 1.5890 0.9554 -0.9807
C 3.1708 -0.1134 1.2437
C -1.2166 2.0044 -0.4196
H 2.3766 1.8667 1.4677
C 3.8161 0.1453 -0.1126
H -0.6269 1.5393 1.6088
H -4.4406 -2.2285 -1.3129
C 0.9287 0.7371 0.3845
H -4.4022 -1.1319 0.9088
C -0.2883 -1.2143 1.3966
H -2.9965 -1.3616 -3.1290
N 0.3527 -0.6127 0.3613
H -1.5288 0.5794 -2.7216
H -1.8361 2.8475 -0.1049
H -1.7340 -2.7360 1.7067
C -0.1505 1.7954 0.6616
H 2.8139 -1.1452 1.2892
H -1.1607 -2.6616 0.0277
H -0.7491 2.3064 -1.3580
H 1.9167 1.9979 -1.0247
H 0.8484 0.8246 -1.7739
H 3.9032 0.0036 2.0433
H -0.1240 -3.3348 1.2987

Vibrational wavenumbers, cm⁻¹: 26, 56, 64, 72, 76, 98, 113, 147, 168, 210, 235, 249, 293, 335, 352, 374, 380, 412, 416, 451, 464, 473, 487, 514, 553, 590, 620, 628, 638, 711, 745, 763, 780, 792, 854, 861, 865, 903, 905, 925, 936, 953, 971, 988, 997, 1004, 1005, 1018, 1037, 1045, 1051, 1059, 1074, 1088, 1104, 1109, 1128, 1168, 1173, 1183, 1200, 1209, 1232, 1253, 1258, 1298, 1301, 1316, 1327, 1338, 1357, 1362, 1374, 1385, 1390, 1391, 1395, 1402, 1406, 1471, 1480, 1482, 1486, 1490, 1491, 1493, 1495, 1499, 1509, 1532, 1549, 1630, 1652, 1738, 3015, 3020, 3024, 3027, 3031, 3036, 3041, 3049, 3066, 3074, 3076, 3079, 3085, 3096, 3120, 3125, 3160, 3161, 3174, 3184, 3192, 3204, 3628
Zero-point energy: 228.1 kcal/mol
Entropy at 298.15 K (vibrations below 60 cm^-1 counted as 60): 552.4 J/(mol K)
Rotational constants (GHz): 0.738, 0.308, 0.281

CC(=O)N[C@]1(CF)[C@H](C(=O)O)[C@H](C(N)=O)CC[C@@]1(N)B(O)O, C11H19BFN3O6:

41
CC(=O)N[C@]1(CF)[C@H](C(=O)O)[C@H](C(N)=O)CC[C@@]1(N)B(O)O C11H19BFN3O6
B 2.0560 0.3154 2.0027
H -3.6242 1.0293 3.1701
H 3.6661 1.0956 1.2150
H 1.5141 -1.5495 -1.8516
C 0.1393 2.0341 0.2683
H -0.8338 2.5177 0.2652
N 1.0637 -1.6294 0.7642
H 3.1704 -0.4925 -0.3969
C 1.6078 -0.4666 -1.8702
N -0.8903 0.3008 1.5742
H 1.9331 -2.1412 0.6724
H 0.7073 2.3203 -0.6110
H -0.4490 -0.0191 2.4191
O -2.0547 -1.7911 0.0976
C -2.1937 0.6702 1.6410
C 1.3295 -0.1732 0.6616
N -1.6654 0.0077 -3.6405
H -1.6057 0.5595 -1.0030
H -2.2775 0.2578 -2.8877
C -0.3533 -0.2959 -3.4338
F 0.8533 2.4981 1.3734
O 0.3351 -0.7919 -4.3021
H 0.6839 -1.8642 1.6728
O -2.7704 1.2567 0.7353
O -0.7767 -2.3100 -1.6550
H -2.0780 -0.3311 -4.4907
H -2.2190 0.0911 3.7348
C 0.2323 0.1472 -2.0948
C -1.2286 -1.4599 -0.7129
H 1.9639 0.2876 3.9460
H 0.3602 1.2261 -2.2288
C -0.0399 0.5193 0.4132
H -3.4373 -0.6627 2.6960
O 1.4497 -0.0027 3.1892
H 2.4767 1.0938 -0.6610
H -1.2160 -3.1516 -1.4808
H 2.2512 -0.2173 -2.7114
C -2.9023 0.2628 2.9053
C 2.2256 0.0328 -0.5674
O 3.2976 0.8667 2.0682
C -0.7007 -0.0408 -0.8857

Vibrational wavenumbers, cm⁻¹: 56, 65, 67, 74, 81, 90, 97, 109, 121, 132, 137, 156, 165, 204, 220, 223, 247, 252, 269, 285, 291, 301, 324, 334, 350, 384, 403, 426, 448, 471, 486, 492, 503, 506, 531, 553, 555, 576, 603, 622, 630, 646, 658, 685, 726, 738, 772, 821, 857, 895, 903, 929, 949, 987, 992, 997, 1012, 1033, 1035, 1048, 1059, 1066, 1070, 1095, 1098, 1137, 1157, 1174, 1192, 1205, 1230, 1260, 1280, 1297, 1311, 1320, 1331, 1340, 1358, 1368, 1373, 1392, 1398, 1405, 1410, 1414, 1418, 1478, 1496, 1497, 1504, 1532, 1570, 1632, 1658, 1733, 1766, 1799, 3012, 3026, 3049, 3053, 3060, 3088, 3101, 3132, 3139, 3160, 3165, 3490, 3577, 3604, 3621, 3736, 3773, 3852, 3890
Zero-point energy: 207.1 kcal/mol
Entropy at 298.15 K (vibrations below 60 cm^-1 counted as 60): 654.4 J/(mol K)
Rotational constants (GHz): 0.395, 0.267, 0.211